**Effects of one substituent, computed (gas phase, 298.15 K, machine-learned potential, ±0.5 kcal/mol)**

Bond dissociation enthalpy:

substituent	molecule	product	bond dissociation enthalpy (kcal/mol)
aminomethyl	CCc1ccc(CN)o1	CCc1[c]cc(CN)o1 + [H]	119.6
mercapto	CCc1ccc(S)o1	CCc1[c]cc(S)o1 + [H]	119.7
phenyl	CCc1ccc(-c2ccccc2)o1	CCc1[c]cc(-c2ccccc2)o1 + [H]	119.8
H	CCc1ccco1 (2-ethylfuran)	CCc1[c]cco1 + [H]	119.8
chloro	CCc1ccc(Cl)o1	CCc1[c]cc(Cl)o1 + [H]	119.8
ethynyl	C#Cc1ccc(CC)o1	C#Cc1c[c]c(CC)o1 + [H]	120.0
carboxy	CCc1ccc(C(=O)O)o1	CCc1[c]cc(C(=O)O)o1 + [H]	120.1
4-nitrophenyl	CCc1ccc(-c2ccc([N+](=O)[O-])cc2)o1	CCc1[c]cc(-c2ccc([N+](=O)[O-])cc2)o1 + [H]	120.1

Deprotonation enthalpy:

substituent	molecule	product	deprotonation enthalpy (kcal/mol)
4-cyanophenyl	CC(=O)CCC(=O)c1ccc(C#N)cc1	CC(=O)[CH-]CC(=O)c1ccc(C#N)cc1	345.2
hydroxymethyl	CC(=O)CCC(=O)CO	CC(=O)[CH-]CC(=O)CO	346.8
formyl	CC(=O)CCC(=O)C=O	CC(=O)[CH-]CC(=O)C=O	349.0
2-hydroxyethyl	CC(=O)CCC(=O)CCO	CC(=O)[CH-]CC(=O)CCO	349.5
amino	CC(=O)CCC(N)=O	CC(=O)[CH-]CC(N)=O	350.1
dimethylphosphino	CC(=O)CCC(=O)P(C)C	CC(=O)[CH-]CC(=O)P(C)C	353.6
chloro	CC(=O)CCC(=O)Cl	CC(=O)[CH-]CC(=O)Cl	354.3
methoxy	COC(=O)CCC(C)=O	COC(=O)C[CH-]C(C)=O	363.4